## Calculated dissociation curves of c1ccsc1 and c1ccc2[nH]ccc2c1, S···N (isolated molecules, molecules kept rigid in the shapes that they have in contact, zero with the same shapes far apart, ±0.1 kcal/mol)

distance (Å),interaction energy (kcal/mol)
3.40,-3.2
3.60,-4.7
3.80,-5.1
4.00,-4.9
4.20,-4.4
4.50,-3.5
4.80,-2.7
5.30,-1.7
5.80,-1.1
6.80,-0.4
7.80,-0.2
9.80,-0.1